Calculated positions (Å), relaxed molecules. Atoms in the order of the SMILES, hydrogens last

# C#CC/C=C/C=C/C(C)=O

| atom | x (Å) | y (Å) | z (Å) |
| --- | --- | --- | --- |
| C1 | 4.078 | -0.907 | -1.101 |
| C2 | 3.348 | 0.011 | -1.373 |
| C3 | 2.453 | 1.119 | -1.695 |
| C4 | 1.088 | 1.017 | -1.077 |
| C5 | 0.664 | 0.025 | -0.286 |
| C6 | -0.672 | -0.005 | 0.276 |
| C7 | -1.123 | -0.990 | 1.072 |
| C8 | -2.479 | -1.037 | 1.650 |
| C9 | -3.444 | 0.086 | 1.357 |
| O10 | -2.803 | -1.976 | 2.356 |
| H11 | 4.727 | -1.713 | -0.867 |
| H12 | 2.348 | 1.189 | -2.781 |
| H13 | 2.918 | 2.057 | -1.381 |
| H14 | 0.412 | 1.833 | -1.311 |
| H15 | 1.332 | -0.794 | -0.046 |
| H16 | -1.324 | 0.824 | 0.027 |
| H17 | -0.487 | -1.827 | 1.331 |
| H18 | -3.623 | 0.166 | 0.285 |
| H19 | -4.378 | -0.116 | 1.869 |
| H20 | -3.038 | 1.038 | 1.697 |

C4=C5 E: C3 and C6 on opposite sides
C6=C7 E: C5 and C8 on opposite sides

# C=C(CO/C=C\C)C1CCC1

| atom | x (Å) | y (Å) | z (Å) |
| --- | --- | --- | --- |
| C1 | 0.278 | -1.393 | 2.208 |
| C2 | -0.091 | -0.457 | 1.331 |
| C3 | -1.544 | -0.179 | 1.065 |
| O4 | -1.845 | -0.179 | -0.329 |
| C5 | -1.708 | -1.403 | -0.918 |
| C6 | -1.582 | -1.541 | -2.237 |
| C7 | -1.530 | -0.406 | -3.208 |
| C8 | 0.869 | 0.384 | 0.560 |
| C9 | 2.361 | 0.447 | 0.943 |
| C10 | 2.344 | 1.942 | 0.553 |
| C11 | 0.810 | 1.925 | 0.733 |
| H12 | -0.458 | -1.990 | 2.730 |
| H13 | 1.319 | -1.582 | 2.430 |
| H14 | -1.806 | 0.823 | 1.404 |
| H15 | -2.176 | -0.903 | 1.586 |
| H16 | -1.732 | -2.253 | -0.246 |
| H17 | -1.529 | -2.554 | -2.612 |
| H18 | -0.655 | -0.483 | -3.853 |
| H19 | -1.494 | 0.547 | -2.686 |
| H20 | -2.407 | -0.404 | -3.856 |
| H21 | 0.771 | 0.154 | -0.504 |
| H22 | 2.490 | 0.330 | 2.019 |
| H23 | 3.050 | -0.216 | 0.424 |
| H24 | 2.918 | 2.632 | 1.166 |
| H25 | 2.615 | 2.079 | -0.492 |
| H26 | 0.534 | 2.186 | 1.756 |
| H27 | 0.199 | 2.493 | 0.035 |

C5=C6 Z: O4 and C7 on the same side

# C=CO[C@H](/C=C\C(=C)C)c1ccncc1

| atom | x (Å) | y (Å) | z (Å) |
| --- | --- | --- | --- |
| C1 | -2.870 | 0.755 | -0.110 |
| C2 | -2.445 | 0.073 | -1.174 |
| O3 | -1.234 | -0.511 | -1.369 |
| C4 | -0.258 | -0.317 | -0.346 |
| C5 | 1.076 | -0.673 | -0.932 |
| C6 | 1.984 | 0.211 | -1.365 |
| C7 | 1.853 | 1.676 | -1.406 |
| C8 | 0.748 | 2.278 | -1.863 |
| C9 | 3.057 | 2.450 | -0.951 |
| C10 | -0.535 | -1.169 | 0.871 |
| C11 | -1.316 | -2.316 | 0.814 |
| C12 | -1.485 | -3.067 | 1.971 |
| N13 | -0.937 | -2.760 | 3.149 |
| C14 | -0.187 | -1.656 | 3.190 |
| C15 | 0.041 | -0.838 | 2.092 |
| H16 | -2.282 | 0.902 | 0.782 |
| H17 | -3.865 | 1.166 | -0.137 |
| H18 | -3.071 | -0.081 | -2.041 |
| H19 | -0.258 | 0.737 | -0.057 |
| H20 | 1.310 | -1.729 | -0.971 |
| H21 | 2.940 | -0.181 | -1.700 |
| H22 | -0.093 | 1.708 | -2.232 |
| H23 | 0.679 | 3.358 | -1.895 |
| H24 | 3.282 | 2.238 | 0.094 |
| H25 | 2.902 | 3.521 | -1.063 |
| H26 | 3.936 | 2.165 | -1.531 |
| H27 | -1.794 | -2.611 | -0.109 |
| H28 | -2.094 | -3.962 | 1.951 |
| H29 | 0.251 | -1.415 | 4.150 |
| H30 | 0.662 | 0.045 | 2.191 |

C4 [C@H]: H19, C5, C10 anticlockwise seen from O3
C5=C6 Z: C4 and C7 on the same side